Reaction energies (computed, gas phase, 298.15 K, machine-learned potential, ±0.7 kcal/mol)

reaction: type | heat of reaction (kcal/mol)
CC(=O)NCC(=O)C(=O)CCC(=O)O + CO ⇌ COC(O)(CCC(=O)O)C(=O)CNC(C)=O: addition of methanol to the carbonyl group | -11.3
CC(=O)NCC(=O)C(=O)CCC(=O)O + C ⇌ CC + O=CNCC(=O)C(=O)CCC(=O)O: exchange of groups with methane | 10.2
CC(=O)NCC(=O)C(=O)CCC(=O)O + C#N ⇌ CC(=O)NCC(=O)C(O)(C#N)CCC(=O)O: addition of hydrogen cyanide to the carbonyl group | -13.0
CC(=O)NCC(=O)C(=O)CCC(=O)O + C ⇌ CCCC(=O)C(=O)CNC(C)=O + O=CO: exchange of groups with methane | 11.0
CC(=O)NCC(=O)C(=O)CCC(=O)O + NO ⇌ CC(=O)NCC(=NO)C(=O)CCC(=O)O + O: oxime formation | -12.8
CC(=O)NCC(=O)C(=O)CCC(=O)O + C#N ⇌ CC(=O)NCC(O)(C#N)C(=O)CCC(=O)O: addition of hydrogen cyanide to the carbonyl group | -17.0
CC(=O)NCC(=O)C(=O)CCC(=O)O + [H][H] ⇌ CC(=O)NCC(O)C(=O)CCC(=O)O: hydrogenation of the C=O bond | -20.3
CC(=O)NCC(=O)C(=O)CCC(=O)O + O ⇌ CC(=O)NCC(O)(O)C(=O)CCC(=O)O: hydration of the carbonyl group | -13.6
C=Cc1cocc1Cl + C ⇌ C=C + Cc1cocc1Cl: exchange of groups with methane | 5.6
C=Cc1cocc1Cl + O[N+](=O)[O-] ⇌ C=Cc1c(Cl)coc1[N+](=O)[O-] + O: nitration of the aromatic ring with nitric acid | -23.9
C=Cc1cocc1Cl + O ⇌ CC(O)c1cocc1Cl: addition of water to the C=C bond | -10.1
C=Cc1cocc1Cl + C=CC=C ⇌ Clc1cocc1C1CC=CCC1: Diels-Alder reaction with 1,3-butadiene | -38.6
C=Cc1cocc1Cl + Cl ⇌ ClCCc1cocc1Cl: addition of hydrogen chloride to the C=C bond | -13.7
C=Cc1cocc1Cl + ClCl ⇌ C=Cc1c(Cl)coc1Cl + Cl: chlorination of the aromatic ring | -26.9
C=Cc1cocc1Cl + BrBr ⇌ Clc1cocc1C(Br)CBr: addition of bromine to the C=C bond | -26.2
C=Cc1cocc1Cl + Cl ⇌ CC(Cl)c1cocc1Cl: addition of hydrogen chloride to the C=C bond | -13.6
CON=Cc1nc(C(C=CN)OC)ns1 + O ⇌ CON=Cc1nc(C(CC(N)O)OC)ns1: addition of water to the C=C bond | -11.2
CON=Cc1nc(C(C=CN)OC)ns1 + Br ⇌ CON=Cc1nc(C(CC(N)Br)OC)ns1: addition of hydrogen bromide to the C=C bond | -17.1
CON=Cc1nc(C(C=CN)OC)ns1 + Cl ⇌ CON=Cc1nc(C(OC)C(Cl)CN)ns1: addition of hydrogen chloride to the C=C bond | -10.8
CON=Cc1nc(C(C=CN)OC)ns1 + ClCl ⇌ CON=Cc1nc(C(C=CN)OCCl)ns1 + Cl: chlorination of a saturated carbon | -32.3
CON=Cc1nc(C(C=CN)OC)ns1 + [H][H] ⇌ CONCc1nc(C(C=CN)OC)ns1: hydrogenation of the C=N bond | -11.7
CON=Cc1nc(C(C=CN)OC)ns1 + C=CC=C ⇌ CON=Cc1nc(C(OC)C2CC=CCC2N)ns1: Diels-Alder reaction with 1,3-butadiene | -36.4
CON=Cc1nc(C(C=CN)OC)ns1 + ClCl ⇌ CON=Cc1nc(C(Cl)(C=CN)OC)ns1 + Cl: chlorination of a saturated carbon | -28.4
COOCC(=O)OCC=O + CO ⇌ COOCC(=O)OCC(O)OC: addition of methanol to the carbonyl group | -13.6
COOCC(=O)OCC=O + [H][H] ⇌ COOCC(=O)OCCO: hydrogenation of the C=O bond | -20.1
COOCC(=O)OCC=O + C ⇌ CCOOC + O=CCOC=O: exchange of groups with methane | 7.3
COOCC(=O)OCC=O + [H][H] ⇌ CO + O=CCOC(=O)CO: reduction of the peroxide with hydrogen | -69.5
COOCC(=O)OCC=O + O ⇌ COOCC(=O)O + O=CCO: hydrolysis of the C(=O)-O bond | 1.0
COOCC(=O)OCC=O + C ⇌ CC=O + COOCC(=O)OC: exchange of groups with methane | 1.8
COOCC(=O)OCC=O + CN ⇌ CN=CCOC(=O)COOC + O: imine formation with methylamine | -1.9
COOCC(=O)OCC=O + OO ⇌ COOCC(=O)OCC(=O)O + O: oxidation of the C(=O)-H group with hydrogen peroxide | -87.2